Computed conformers (gas phase, atoms numbered as in the SMILES, hydrogens last, from a machine-learned potential, ±0.004 eV)

O=C(COC(F)(F)F)N[C@@H]1CCC[C@@H](OCCOCCO)CC1:

conformer,shape,energy above the lowest (eV)
1,O1-C2-C3-O4 176°; C2-C3-O4-C5 -104°; C3-O4-C5-F6 57°; O1-C2-N9-C10 -5°; C2-N9-C10-C11 -76°; hydrogen bond O21-H···O15 2.04 Å,0.000
2,O1-C2-C3-O4 176°; C2-C3-O4-C5 162°; C3-O4-C5-F6 -64°; O1-C2-N9-C10 3°; C2-N9-C10-C11 -155°,0.013
3,O1-C2-C3-O4 -180°; C2-C3-O4-C5 -175°; C3-O4-C5-F6 -59°; O1-C2-N9-C10 0°; C2-N9-C10-C11 -77°,0.035
4,O1-C2-C3-O4 179°; C2-C3-O4-C5 113°; C3-O4-C5-F6 -178°; O1-C2-N9-C10 1°; C2-N9-C10-C11 -161°; hydrogen bond O21-H···O18 2.28 Å,0.092
5,O1-C2-C3-O4 174°; C2-C3-O4-C5 -105°; C3-O4-C5-F6 176°; O1-C2-N9-C10 -3°; C2-N9-C10-C11 60°,0.208

O=C(COC(F)(F)F)N[C@@H]1CCC[C@H](OCCOCCO)CC1:

conformer,shape,energy above the lowest (eV)
1,O1-C2-C3-O4 -179°; C2-C3-O4-C5 178°; C3-O4-C5-F6 -61°; O1-C2-N9-C10 1°; C2-N9-C10-C11 -155°,0.000
2,O1-C2-C3-O4 176°; C2-C3-O4-C5 173°; C3-O4-C5-F6 58°; O1-C2-N9-C10 0°; C2-N9-C10-C11 -79°,0.016
3,O1-C2-C3-O4 179°; C2-C3-O4-C5 -113°; C3-O4-C5-F6 177°; O1-C2-N9-C10 -4°; C2-N9-C10-C11 60°,0.167
4,O1-C2-C3-O4 -175°; C2-C3-O4-C5 103°; C3-O4-C5-F6 -176°; O1-C2-N9-C10 3°; C2-N9-C10-C11 -162°,0.211
5,O1-C2-C3-O4 177°; C2-C3-O4-C5 177°; C3-O4-C5-F6 59°; O1-C2-N9-C10 -2°; C2-N9-C10-C11 -86°,0.281